Conformers, calculated (gas phase, atoms numbered as in the SMILES, hydrogens last, ±0.4 kJ/mol)

C=C(C)[C@H]1C=CCC[C@H]1c1ccco1:

conformer,shape,energy above the lowest (kJ/mol)
1,C1-C2-C4-C5 -33°; C8-C9-C10-C11 17°,0.00
2,C1-C2-C4-C5 -32°; C8-C9-C10-C11 -141°,3.77
3,C1-C2-C4-C5 -2°; C8-C9-C10-C11 97°,6.73
4,C1-C2-C4-C5 -20°; C8-C9-C10-C11 -115°,8.14
5,C1-C2-C4-C5 101°; C8-C9-C10-C11 130°,11.07

C=CC/C(CBr)=N\C:

conformer,shape,energy above the lowest (kJ/mol)
1,C1-C2-C3-C4 -9°; C2-C3-C4-C5 -89°; C3-C4-C5-Br6 -70°,0.00
2,C1-C2-C3-C4 -113°; C2-C3-C4-C5 80°; C3-C4-C5-Br6 70°,1.48
3,C1-C2-C3-C4 -123°; C2-C3-C4-C5 -110°; C3-C4-C5-Br6 62°,2.66
4,C1-C2-C3-C4 1°; C2-C3-C4-C5 -112°; C3-C4-C5-Br6 61°,2.67

O=C(N[C@]12CCCC[C@H]1CCC2)c1cccc2ccccc12:

conformer,shape,energy above the lowest (kJ/mol)
1,O1-C2-N3-C4 -1°; C2-N3-C4-C5 -66°; O1-C2-C13-C14 -133°; N3 on C4 axial; C12 on C4 equatorial; C10 on C9 axial,0.00
2,O1-C2-N3-C4 -1°; C2-N3-C4-C5 -63°; O1-C2-C13-C14 49°; N3 on C4 equatorial; C12 on C4 axial; C10 on C9 equatorial,1.85
3,O1-C2-N3-C4 -1°; C2-N3-C4-C5 -64°; O1-C2-C13-C14 -48°; N3 on C4 equatorial; C12 on C4 axial; C10 on C9 equatorial,4.50
4,O1-C2-N3-C4 -2°; C2-N3-C4-C5 -179°; O1-C2-C13-C14 -48°; N3 on C4 axial; C12 on C4 equatorial; C10 on C9 axial,5.33
5,O1-C2-N3-C4 4°; C2-N3-C4-C5 -148°; O1-C2-C13-C14 -128°; N3 on C4 equatorial; C12 on C4 axial; C10 on C9 equatorial,10.29

O=C(N[C@]12CCCC[C@@H]1CCC2)c1cccc2ccccc12:

conformer,shape,energy above the lowest (kJ/mol)
1,O1-C2-N3-C4 2°; C2-N3-C4-C5 -66°; O1-C2-C13-C14 -133°; N3 on C4 axial; C12 on C4 equatorial; C10 on C9 equatorial,0.00
2,O1-C2-N3-C4 1°; C2-N3-C4-C5 -65°; O1-C2-C13-C14 131°; N3 on C4 axial; C12 on C4 equatorial; C10 on C9 equatorial,0.36
3,O1-C2-N3-C4 -3°; C2-N3-C4-C5 -64°; O1-C2-C13-C14 44°; N3 on C4 axial; C12 on C4 equatorial; C10 on C9 equatorial,1.40

N#CCC(=O)C[C@H](O)c1ccco1:

conformer,shape,energy above the lowest (kJ/mol)
1,C2-C3-C4-O5 -142°; C3-C4-C6-C7 145°; C4-C6-C7-O8 66°; C6-C7-O8-H19 -57°; C6-C7-C9-C10 145°; hydrogen bond O8-H···O5 2.08 Å,0.00
2,C2-C3-C4-O5 -135°; C3-C4-C6-C7 121°; C4-C6-C7-O8 67°; C6-C7-O8-H19 -46°; C6-C7-C9-C10 130°; hydrogen bond O8-H···O5 2.04 Å,0.36
3,C2-C3-C4-O5 -149°; C3-C4-C6-C7 177°; C4-C6-C7-O8 -62°; C6-C7-O8-H19 70°; C6-C7-C9-C10 123°; hydrogen bond O8-H···O5 2.19 Å,0.59
4,C2-C3-C4-O5 -128°; C3-C4-C6-C7 101°; C4-C6-C7-O8 -58°; C6-C7-O8-H19 -176°; C6-C7-C9-C10 2°,2.71
5,C2-C3-C4-O5 2°; C3-C4-C6-C7 -173°; C4-C6-C7-O8 -64°; C6-C7-O8-H19 67°; C6-C7-C9-C10 121°; hydrogen bond O8-H···O5 2.16 Å,3.58

C=C[C@H]1N[C@H]2S[C@H](B(O)O)[C@H](NC(C)=O)C[C@@H]2[C@@H]1Br:

conformer,shape,energy above the lowest (kJ/mol)
1,C1-C2-C3-N4 -4°; S6-C7-B8-O9 -154°; C7-B8-O9-H27 -180°; C7-B8-O10-H28 -6°; C7-C11-N12-C13 87°; N4 on C5 equatorial; B8 on C7 axial; N12 on C11 equatorial; C18 on C17 equatorial; hydrogen bond N12-H···O9 2.23 Å,0.00
2,C1-C2-C3-N4 114°; S6-C7-B8-O9 -155°; C7-B8-O9-H27 -180°; C7-B8-O10-H28 -6°; C7-C11-N12-C13 85°; N4 on C5 equatorial; B8 on C7 axial; N12 on C11 equatorial; C18 on C17 equatorial; hydrogen bond N12-H···O9 2.25 Å,11.66
3,C1-C2-C3-N4 -18°; S6-C7-B8-O9 -154°; C7-B8-O9-H27 -179°; C7-B8-O10-H28 -6°; C7-C11-N12-C13 79°; N4 on C5 equatorial; B8 on C7 axial; N12 on C11 equatorial; C18 on C17 equatorial; hydrogen bond N12-H···O9 2.29 Å,12.40
4,C1-C2-C3-N4 -19°; S6-C7-B8-O9 -97°; C7-B8-O9-H27 177°; C7-B8-O10-H28 -175°; C7-C11-N12-C13 81°; N4 on C5 equatorial; B8 on C7 axial; N12 on C11 equatorial; C18 on C17 equatorial,39.20
5,C1-C2-C3-N4 118°; S6-C7-B8-O9 -59°; C7-B8-O9-H27 -177°; C7-B8-O10-H28 -177°; C7-C11-N12-C13 -58°; N4 on C5 equatorial; B8 on C7 axial; N12 on C11 equatorial; C18 on C17 equatorial,41.51